Geometry and vibrations, computed (gas phase, Å, at the energy minimum)

CS(=O)(=O)C[C@H](Cl)Cc1ccccc1, C10H13ClO2S

Vibrational wavenumbers, cm⁻¹: 25, 45, 75, 87, 121, 134, 201, 203, 217, 256, 312, 320, 370, 394, 416, 442, 489, 502, 521, 625, 629, 699, 718, 745, 765, 785, 825, 869, 874, 932, 948, 965, 982, 997, 1004, 1011, 1019, 1052, 1093, 1112, 1158, 1174, 1184, 1204, 1232, 1239, 1247, 1308, 1337, 1352, 1354, 1373, 1374, 1400, 1453, 1463, 1464, 1483, 1489, 1535, 1632, 1654, 3056, 3061, 3069, 3108, 3110, 3137, 3167, 3176, 3178, 3183, 3191, 3198, 3207
Zero-point energy: 5.872 eV
Entropy at 298.15 K (vibrations below 60 cm^-1 counted as 60): 493.3 J/(mol K)
Rotational constants (GHz): 0.828, 0.375, 0.293

27
C10H13ClO2S
C -1.6301 2.6605 -2.1387
S -1.0930 0.9832 -2.2525
O 0.3353 0.9892 -2.3998
O -1.9017 0.3109 -3.2275
C -1.5240 0.3282 -0.6491
C -1.3280 -1.1807 -0.5976
Cl -2.2683 -1.7842 0.8114
C 0.1273 -1.6431 -0.5092
C 0.8999 -1.0895 0.6589
C 1.6331 0.0914 0.5271
C 2.3327 0.6152 1.6101
C 2.3135 -0.0384 2.8367
C 1.5972 -1.2227 2.9733
C 0.8969 -1.7439 1.8914
H -1.3732 3.1128 -3.0939
H -1.0941 3.1533 -1.3323
H -2.7048 2.6869 -1.9839
H -2.5766 0.5678 -0.5079
H -0.9223 0.8362 0.1046
H -1.8003 -1.6334 -1.4663
H 0.1213 -2.7322 -0.4729
H 0.6095 -1.3445 -1.4415
H 1.6599 0.5928 -0.4316
H 2.8997 1.5279 1.4910
H 2.8592 0.3662 3.6772
H 1.5865 -1.7430 3.9207
H 0.3440 -2.6667 2.0021

CS(=O)(=O)CC(Cl)Cl, C3H6Cl2O2S

Vibrational wavenumbers, cm⁻¹: 37, 97, 139, 196, 219, 236, 307, 322, 350, 436, 475, 515, 680, 712, 771, 808, 922, 979, 990, 1083, 1163, 1178, 1242, 1290, 1339, 1357, 1386, 1440, 1460, 1464, 3067, 3074, 3140, 3161, 3168, 3195
Zero-point energy: 2.628 eV
Entropy at 298.15 K (vibrations below 60 cm^-1 counted as 60): 402.1 J/(mol K)
Rotational constants (GHz): 2.044, 0.756, 0.630

14
C3H6Cl2O2S
C -0.2594 1.4512 1.2201
S 0.7997 0.8588 -0.0582
O 0.3835 1.4396 -1.3015
O 2.1490 1.0026 0.3985
C 0.5176 -0.9059 -0.1826
C -0.6785 -1.2899 -1.0242
Cl -0.5509 -3.0007 -1.4724
Cl -2.2061 -1.0082 -0.1659
H -0.0342 0.9223 2.1416
H -1.2957 1.3271 0.9265
H -0.0082 2.5051 1.3205
H 0.4742 -1.3418 0.8136
H 1.4269 -1.2494 -0.6770
H -0.7181 -0.7107 -1.9391